**Calculated conformers of C=CC/C=C/COC=C (isolated molecules, atoms numbered as in the SMILES, hydrogens last, machine-learned potential, ±0.4 kJ/mol)**

conformer: shape | energy above the lowest (kJ/mol)
1: C1-C2-C3-C4 119°; C2-C3-C4-C5 117°; C4-C5-C6-O7 124°; C5-C6-O7-C8 178°; C6-O7-C8-C9 1° | 0.0
2: C1-C2-C3-C4 -117°; C2-C3-C4-C5 -116°; C4-C5-C6-O7 124°; C5-C6-O7-C8 178°; C6-O7-C8-C9 1° | 0.1
3: C1-C2-C3-C4 115°; C2-C3-C4-C5 -9°; C4-C5-C6-O7 124°; C5-C6-O7-C8 179°; C6-O7-C8-C9 1° | 1.2
4: C1-C2-C3-C4 118°; C2-C3-C4-C5 117°; C4-C5-C6-O7 0°; C5-C6-O7-C8 -179°; C6-O7-C8-C9 0° | 1.4
5: C1-C2-C3-C4 -9°; C2-C3-C4-C5 117°; C4-C5-C6-O7 1°; C5-C6-O7-C8 -180°; C6-O7-C8-C9 0° | 1.4